**Calculated geometry of NC[C@H](N)C(=O)OCc1ccccc1, C10H14N2O2 (gas phase, Å, at the energy minimum)**

28
C10H14N2O2
N -3.2259 3.3710 -0.4089
C -2.1713 2.5201 -0.9252
C -1.2007 1.9967 0.1482
N -0.5823 3.1230 0.8220
C -0.1933 1.0762 -0.5147
O 0.9321 1.3973 -0.8072
O -0.7309 -0.1233 -0.7814
C 0.1463 -1.0800 -1.4226
C 0.9339 -1.8480 -0.4045
C 2.2150 -1.4390 -0.0366
C 2.9241 -2.1449 0.9289
C 2.3582 -3.2617 1.5343
C 1.0808 -3.6751 1.1709
C 0.3742 -2.9702 0.2044
H -3.8670 2.8268 0.1535
H -2.8101 4.0572 0.2092
H -2.6150 1.6781 -1.4544
H -1.5880 3.0922 -1.6511
H -1.7707 1.4129 0.8718
H -0.1289 2.8181 1.6728
H 0.1555 3.4886 0.2305
H -0.5259 -1.7334 -1.9714
H 0.7980 -0.5496 -2.1119
H 2.6433 -0.5618 -0.5011
H 3.9175 -1.8240 1.2087
H 2.9110 -3.8095 2.2841
H 0.6384 -4.5454 1.6345
H -0.6185 -3.2922 -0.0829

Rotational constants (GHz): 1.645, 0.309, 0.295